Calculated positions (Å) and forces (kcal/mol/Å, ±0.2), distorted molecules. Atoms in the order of the SMILES, hydrogens last

**CC(=O)NCCS(C)(=O)=O**

Energy above the relaxed shape: 30.3 kcal/mol

atom x y z Fx Fy Fz
C1 2.112 2.020 -1.549 -18.3 -25.3 -21.0
C2 1.952 0.674 -0.739 -17.2 121.7 -110.8
O3 2.638 0.516 0.171 86.1 -38.9 129.5
N4 1.053 -0.144 -1.182 -50.2 -106.8 9.7
C5 0.750 -1.375 -0.345 -24.6 56.8 11.5
C6 -0.169 -0.906 0.911 -16.2 -139.0 -47.4
S7 -1.825 -0.661 0.366 62.6 110.2 -25.3
C8 -2.608 -0.090 1.763 -49.8 -3.8 30.0
O9 -1.758 0.427 -0.604 -4.9 -14.3 19.1
O10 -2.395 -1.838 -0.049 -43.0 -99.0 -25.3
H11 3.179 2.261 -1.698 -12.7 -7.4 4.6
H12 1.647 2.832 -0.966 1.6 -8.3 -10.1
H13 1.620 1.864 -2.561 11.6 16.2 26.4
H14 0.301 0.085 -1.794 -1.5 14.4 -7.2
H15 1.656 -1.773 0.102 1.7 0.6 -9.0
H16 0.225 -2.075 -0.993 2.7 -1.8 7.1
H17 0.193 -0.068 1.307 35.6 75.8 40.2
H18 -0.216 -1.796 1.638 4.3 34.0 -18.1
H19 -2.195 0.811 2.104 21.5 30.8 4.6
H20 -2.526 -0.796 2.607 -8.8 0.5 -14.6
H21 -3.662 0.177 1.487 19.5 -16.3 6.1

**Clc1ccc(-c2ccc(C3CC3)cc2)cc1**

Energy above the relaxed shape: 260.4 kcal/mol

atom x y z Fx Fy Fz
Cl1 -4.440 4.593 -1.977 -24.9 25.9 -14.6
C2 -3.303 3.472 -1.587 103.0 -111.1 55.1
C3 -2.360 2.788 -2.593 -68.9 20.6 163.8
C4 -1.511 1.855 -2.200 38.3 -36.6 60.2
C5 -1.413 1.361 -0.757 -86.0 115.2 -105.6
C6 -0.542 0.426 -0.540 157.7 -124.5 197.7
C7 -0.102 -0.698 -1.109 -138.1 73.9 -175.4
C8 0.805 -1.528 -0.741 52.6 -208.7 -75.7
C9 1.404 -1.653 0.435 -44.6 93.8 -21.9
C10 2.183 -2.689 0.746 153.1 -150.4 95.5
C11 2.342 -3.035 2.319 116.3 -111.8 -78.2
C12 3.586 -2.358 1.672 -374.4 -278.8 -15.8
C13 1.107 -0.546 1.218 -74.8 -0.5 -96.3
C14 0.118 0.336 0.978 -34.8 8.1 -152.1
C15 -2.148 1.933 0.223 -67.8 112.7 -143.3
C16 -3.101 3.006 -0.236 -50.9 4.7 15.0
H17 -2.493 3.236 -3.422 -1.9 53.9 -149.9
H18 -0.698 1.494 -2.832 -12.4 -1.1 -2.0
H19 -0.672 -0.859 -2.159 36.0 -2.8 47.2
H20 0.844 -2.620 -1.436 4.0 77.1 39.4
H21 2.471 -3.650 0.064 -30.0 65.6 33.0
H22 2.678 -4.213 2.664 -34.7 74.6 -31.3
H23 1.779 -2.622 3.048 -37.6 41.5 41.8
H24 4.310 -2.766 1.368 220.7 -160.0 -89.2
H25 3.760 -1.570 1.862 69.2 429.7 98.2
H26 1.406 -0.442 2.091 81.3 11.4 184.7
H27 -0.180 1.196 1.453 0.6 34.6 47.7
H28 -2.327 1.610 1.124 -6.4 -41.7 109.4
H29 -3.967 3.352 0.531 55.6 -15.2 -37.5

**O=COCF**

Energy above the relaxed shape: 14.6 kcal/mol

atom x y z Fx Fy Fz
O1 1.354 0.430 1.078 2.3 74.0 161.8
C2 1.330 -0.051 0.071 -3.4 -92.0 -213.8
O3 0.155 -0.403 -0.680 27.8 13.4 37.4
C4 -1.048 0.014 -0.012 18.1 -40.6 -97.8
F5 -1.234 1.290 -0.321 -13.3 28.6 2.6
H6 2.210 -0.335 -0.625 -26.5 7.7 26.0
H7 -0.929 -0.134 0.987 -1.8 -4.8 65.9
H8 -1.773 -0.636 -0.537 -3.2 13.8 18.0

**Nc1ccc(C(CO)CO)cc1**

Energy above the relaxed shape: 90.5 kcal/mol

atom x y z Fx Fy Fz
N1 -2.186 0.644 -3.310 40.8 87.5 -98.7
C2 -1.415 0.311 -2.226 -100.4 -9.8 40.1
C3 -0.113 0.759 -1.952 -78.6 -4.2 -110.9
C4 0.623 0.210 -1.042 75.3 -8.7 166.5
C5 0.043 -0.530 0.078 -109.8 68.6 -127.3
C6 0.663 -0.766 1.319 40.5 3.8 68.9
C7 0.278 0.092 2.498 -71.4 60.4 -8.5
O8 0.679 1.555 2.259 -43.7 -46.3 -35.8
C9 2.157 -0.819 1.297 97.2 -122.3 -30.3
O10 2.936 0.337 1.047 -21.9 -23.8 -3.7
C11 -1.466 -0.716 -0.086 24.4 -51.0 3.3
C12 -2.248 -0.405 -1.265 189.5 31.1 52.0
H13 -3.214 0.663 -3.380 27.8 -5.4 19.7
H14 -1.758 1.471 -3.936 -32.5 -62.4 42.2
H15 0.387 1.243 -2.745 6.5 24.0 -17.5
H16 1.608 0.762 -0.845 -22.9 -38.1 -10.0
H17 0.306 -1.732 1.515 -0.2 -40.9 27.3
H18 -0.850 -0.023 2.750 33.6 16.3 -21.4
H19 0.678 -0.131 3.444 31.9 -13.2 17.5
H20 0.210 1.759 1.381 24.7 -6.5 42.9
H21 2.716 -1.423 2.236 -47.8 36.7 -41.8
H22 2.419 -1.577 0.431 -8.4 32.4 31.7
H23 2.475 0.832 1.694 -0.1 57.3 20.5
H24 -1.929 -1.454 0.658 11.6 33.3 -16.9
H25 -3.194 -0.705 -1.442 -66.0 -18.7 -9.8